Distorted molecules: calculated positions (Å) and forces (kcal/mol/Å, ±0.2); atoms in the order of the SMILES, hydrogens last

O=C(CCO)[C@H](O)c1ccco1

Energy above the relaxed shape: 8.3 kcal/mol

atom,x (Å),y (Å),z (Å),Fx (kcal/mol/Å),Fy (kcal/mol/Å),Fz (kcal/mol/Å)
O1,2.127,0.928,0.003,-30.3,-3.4,6.3
C2,0.960,0.711,0.339,44.8,-20.2,10.4
C3,-0.168,1.592,-0.013,6.7,5.3,-43.2
C4,0.246,2.641,-1.060,14.8,-15.7,-1.5
O5,1.176,3.582,-0.576,6.7,-5.7,3.4
C6,0.710,-0.547,1.232,-30.7,25.0,-0.1
O7,1.899,-1.176,1.515,7.9,-10.8,8.1
C8,-0.282,-1.449,0.546,54.8,46.6,0.5
C9,-1.445,-1.944,0.902,-33.2,-28.7,-21.9
C10,-1.956,-2.670,-0.233,44.9,6.2,-3.8
C11,-0.955,-2.537,-1.163,-46.7,-16.1,-24.1
O12,0.009,-1.729,-0.752,20.9,0.7,10.5
H13,-0.525,2.054,0.868,-10.9,13.3,23.6
H14,-0.969,0.983,-0.428,-4.1,-2.7,1.9
H15,-0.589,3.184,-1.414,-24.8,15.7,1.2
H16,0.617,2.153,-1.973,4.4,-5.1,8.2
H17,1.995,3.089,-0.424,-5.6,4.1,-0.5
H18,0.202,-0.151,2.166,12.3,-10.9,-17.4
H19,2.593,-0.699,1.049,2.1,4.7,-3.6
H20,-1.882,-1.859,1.831,-18.1,4.4,39.0
H21,-2.778,-3.327,-0.285,-17.6,-7.1,-2.0
H22,-0.890,-2.886,-2.185,1.8,0.4,5.2

NC[C@H]1C=C(C(F)(F)F)C1

Energy above the relaxed shape: 19.3 kcal/mol

atom,x (Å),y (Å),z (Å),Fx (kcal/mol/Å),Fy (kcal/mol/Å),Fz (kcal/mol/Å)
N1,-1.242,-0.142,-2.541,-2.6,31.0,-53.4
C2,-1.169,0.678,-1.310,30.5,-66.8,-5.1
C3,-0.886,-0.258,-0.127,39.9,-9.7,-2.4
C4,0.597,-0.851,-0.166,-28.8,-7.7,8.9
C5,0.885,-0.319,1.051,12.8,21.4,-38.5
C6,2.199,-0.251,1.788,-3.9,13.0,7.4
F7,3.192,-0.974,1.274,-8.8,-7.7,-10.3
F8,2.702,0.983,1.948,-6.4,14.3,-19.2
F9,2.007,-0.641,3.029,-6.4,-25.0,31.4
C10,-0.456,0.452,1.246,41.2,-41.5,-65.5
H11,-2.084,-0.746,-2.604,17.2,19.8,8.0
H12,-1.292,0.535,-3.400,0.6,-41.6,48.4
H13,-0.362,1.385,-1.403,5.1,6.5,-2.3
H14,-2.067,1.134,-1.163,-56.4,41.8,15.8
H15,-1.645,-1.064,-0.013,7.7,15.6,-2.0
H16,1.098,-1.558,-0.901,-13.8,28.2,27.1
H17,-0.979,0.110,2.053,-34.7,-15.5,50.6
H18,-0.453,1.507,1.177,6.7,23.9,0.9

CC(=O)OC[C@H](C)OC(=O)CF

Energy above the relaxed shape: 123.8 kcal/mol

atom,x (Å),y (Å),z (Å),Fx (kcal/mol/Å),Fy (kcal/mol/Å),Fz (kcal/mol/Å)
C1,-2.848,-1.482,-0.385,19.2,17.8,-4.1
C2,-2.152,-0.253,0.211,-99.6,-94.5,238.3
O3,-2.243,-0.043,1.579,10.1,-17.8,-161.1
O4,-1.467,0.415,-0.544,74.5,115.1,-33.8
C5,-0.773,1.513,0.220,132.6,-31.9,-56.0
C6,0.642,0.867,0.872,-21.0,75.3,-96.8
C7,1.496,2.033,1.537,-26.3,-36.5,-114.0
O8,1.396,0.411,-0.360,-31.3,-100.0,25.2
C9,1.213,-1.046,-0.569,-52.2,-25.9,120.4
O10,0.403,-1.895,0.226,117.3,127.3,-121.4
C11,2.183,-1.544,-1.663,-170.2,63.2,-68.6
F12,2.913,-0.582,-2.221,20.2,18.9,0.4
H13,-3.638,-1.897,0.269,22.6,3.4,-6.2
H14,-3.286,-1.151,-1.307,-12.4,3.5,-12.3
H15,-2.037,-2.164,-0.732,-16.0,2.4,18.5
H16,-1.164,1.928,1.074,-53.5,17.1,28.3
H17,-0.341,2.249,-0.547,-29.9,-25.9,22.1
H18,0.359,0.029,1.414,-2.3,-31.4,32.3
H19,1.803,2.762,0.688,-20.8,-20.9,40.0
H20,2.352,1.522,1.810,41.3,-10.9,30.4
H21,0.842,2.346,2.271,-13.5,32.2,42.0
H22,1.236,-1.777,-2.542,67.0,-3.9,51.9
H23,2.732,-2.326,-1.390,44.4,-76.7,24.3

COc1ccc(C(=N)CC2CCC2)cc1

Energy above the relaxed shape: 13.2 kcal/mol

atom,x (Å),y (Å),z (Å),Fx (kcal/mol/Å),Fy (kcal/mol/Å),Fz (kcal/mol/Å)
C1,2.494,3.977,3.249,35.2,-8.2,-11.9
O2,1.565,3.065,3.713,-24.5,-24.1,-1.4
C3,1.107,2.139,2.819,-9.6,-7.5,10.1
C4,1.535,2.048,1.516,17.6,18.8,-17.3
C5,0.998,1.076,0.662,-8.6,-14.1,16.1
C6,0.061,0.153,1.093,-6.1,28.1,69.3
C7,-0.504,-0.909,0.310,-21.0,-50.0,-30.2
N8,-1.315,-1.801,0.811,29.3,55.4,27.8
C9,-0.055,-0.937,-1.139,-36.1,-1.4,-29.2
C10,-0.707,-2.028,-2.042,-1.6,-11.1,51.7
C11,-0.445,-2.030,-3.524,39.3,7.5,-29.1
C12,-1.893,-2.421,-3.768,8.1,-57.3,7.9
C13,-2.238,-1.950,-2.383,1.3,16.8,37.6
C14,-0.374,0.290,2.474,2.7,-25.5,-44.2
C15,0.127,1.215,3.304,35.1,45.8,-3.9
H16,2.140,4.578,2.420,-4.4,3.3,-2.6
H17,2.745,4.575,4.088,0.8,18.1,14.0
H18,3.443,3.478,2.956,-12.3,3.4,-2.0
H19,2.292,2.754,1.111,-15.7,-15.9,8.6
H20,1.362,0.971,-0.319,11.4,5.7,-24.4
H21,-1.641,-2.450,0.149,-5.1,-19.9,-28.3
H22,1.010,-1.038,-1.200,17.2,-1.8,1.3
H23,-0.298,0.050,-1.594,3.7,-10.6,5.4
H24,-0.467,-3.029,-1.602,-4.3,14.5,-8.7
H25,0.366,-2.708,-3.897,-17.0,13.7,5.6
H26,-0.212,-1.004,-3.870,-4.5,-10.2,0.9
H27,-1.965,-3.541,-3.794,1.1,20.6,-1.6
H28,-2.413,-2.057,-4.599,-16.4,16.7,-27.0
H29,-2.956,-2.496,-1.740,8.7,3.2,-12.0
H30,-2.508,-0.892,-2.350,-4.0,-0.1,-3.5
H31,-1.081,-0.428,2.814,-12.0,-8.4,5.2
H32,-0.169,1.366,4.312,-8.6,-5.2,15.7

C#CCC/C=C/CCO

Energy above the relaxed shape: 187.1 kcal/mol

atom,x (Å),y (Å),z (Å),Fx (kcal/mol/Å),Fy (kcal/mol/Å),Fz (kcal/mol/Å)
C1,1.848,1.354,1.878,-234.7,112.3,-112.7
C2,0.705,1.778,1.340,313.3,-125.5,147.1
C3,-0.390,2.078,0.727,-209.3,185.4,-19.1
C4,-0.648,1.935,-0.718,61.3,87.3,-87.4
C5,-0.525,0.599,-1.166,-22.7,-136.5,24.1
C6,-0.803,-0.560,-0.333,63.5,144.0,-134.5
C7,-0.648,-1.870,-0.767,-9.6,-169.3,13.2
C8,0.516,-2.791,0.055,-2.8,525.4,18.7
O9,1.759,-2.024,-0.215,-40.6,71.0,25.8
H10,2.561,0.754,2.198,69.3,-49.7,33.9
H11,-1.331,1.984,1.326,15.1,-20.7,-4.3
H12,-0.529,3.415,0.869,14.9,-68.6,-7.8
H13,0.335,2.513,-1.233,-49.6,-31.5,25.7
H14,-1.461,2.544,-1.336,24.3,-26.4,50.1
H15,-0.307,0.419,-2.202,6.8,-2.0,-7.8
H16,-1.213,-0.197,0.503,-30.8,0.2,86.7
H17,-0.382,-2.231,-1.833,-27.5,35.4,32.0
H18,-1.581,-2.379,-0.251,26.2,5.4,-43.3
H19,0.223,-2.471,0.985,-8.3,-7.0,64.1
H20,0.512,-3.620,-0.064,11.5,-410.9,-78.1
H21,1.439,-0.881,0.030,29.7,-118.2,-26.2

COC[C@H](F)P(C)C

Energy above the relaxed shape: 39.6 kcal/mol

atom,x (Å),y (Å),z (Å),Fx (kcal/mol/Å),Fy (kcal/mol/Å),Fz (kcal/mol/Å)
C1,-2.995,-0.763,-0.322,12.6,-11.7,104.5
O2,-1.640,-0.266,-0.252,-41.0,-12.9,-34.4
C3,-1.134,-0.388,1.014,-0.9,-29.2,36.8
C4,0.219,0.220,1.117,24.3,-189.8,-12.6
F5,0.187,1.426,0.951,-13.6,225.6,-18.2
P6,1.397,-0.508,-0.185,-5.2,-47.3,14.3
C7,2.842,0.385,0.354,84.3,-94.5,4.3
C8,0.975,0.375,-1.701,-29.7,23.9,1.7
H9,-3.738,-0.234,0.388,29.4,-3.9,-30.8
H10,-3.315,-0.845,-1.277,-19.4,13.6,-70.8
H11,-3.060,-1.813,0.048,11.8,9.8,-0.2
H12,-1.765,0.207,1.674,-7.0,-7.0,13.4
H13,-1.039,-1.476,1.365,-9.8,29.8,-9.3
H14,0.606,-0.021,2.100,7.9,-9.6,8.3
H15,2.828,1.385,0.477,-9.8,79.8,7.7
H16,3.753,0.135,-0.300,-33.5,10.9,6.3
H17,3.272,-0.090,1.293,-23.1,13.6,-14.9
H18,1.756,0.208,-2.452,-0.2,8.7,8.4
H19,0.863,1.453,-1.349,1.8,-24.6,-28.6
H20,0.018,-0.031,-2.133,21.2,14.7,14.2